Isomers (calculated, gas phase, 298.15 K)

C8H10F4N2 (±0.2 kcal/mol):

isomer: enthalpy above the lowest of these (kcal/mol)
N#C[C@@H]1CN[C@H](C(F)F)C[C@H]1C(F)F: 2.6
N#C[C@@H]1CN[C@@H](C(F)F)C[C@@H]1C(F)F: 1.4
N#C[C@@H]1CN[C@@H](C(F)F)C[C@H]1C(F)F: 0.6
N#C[C@@H]1CN[C@H](C(F)F)C[C@@H]1C(F)F: 0.0

C13H22N4O (±0.3 kcal/mol):

CO[C@@H]1CCC[C@H]2CC[C@@H](NCc3nc[nH]n3)[C@H]21: 3.6
CO[C@@H]1CCC[C@@H]2CC[C@@H](NCc3nc[nH]n3)[C@@H]21: 2.6
CO[C@@H]1CCC[C@@H]2CC[C@H](NCc3nc[nH]n3)[C@@H]21: 1.5
CO[C@@H]1CCC[C@@H]2CC[C@@H](NCc3nc[nH]n3)[C@H]21: 0.0

C13H17N (±0.6 kcal/mol):

c1cc(NCC2CC2)cc(C2CC2)c1: 44.7
C#CCNc1cccc(C(C)(C)C)c1: 43.8
C#Cc1cccc(NCC(C)(C)C)c1: 38.5
CC(C)(C)CCc1cccc(C#N)c1: 0.1
CC(C)(C)Cc1cccc(CC#N)c1: 0.0

C15H15F3N4 (±0.9 kcal/mol):

C=CNN(c1ccc(CNc2ccccc2)nc1)C(F)(F)F: 17.0
FC(F)(F)c1nncc2c1C[C@@H](NCc1ccccc1)CN2: 0.0